Calculated positions (bohr), a relaxed molecule. Atoms in the order of the SMILES, hydrogens last

## C=CCS/C=C/C(C)(C)C

{"atoms": ["C", "C", "C", "S", "C", "C", "C", "C", "C", "C", "H", "H", "H", "H", "H", "H", "H", "H", "H", "H", "H", "H", "H", "H", "H", "H"],
 "positions": [[1.742, 0.411, -6.953], [2.905, 2.343, -5.829], [4.809, 2.039, -3.775], [3.727, 3.365, -0.792], [1.154, 1.369, -0.179], [0.567, 0.616, 2.158], [-1.732, -0.885, 2.912], [-3.369, -1.604, 0.658], [-3.287, 0.711, 4.76], [-0.842, -3.286, 4.264], [2.162, -1.522, -6.428], [0.358, 0.712, -8.422], [2.444, 4.267, -6.357], [6.529, 3.09, -4.196], [5.305, 0.06, -3.497], [-0.005, 0.898, -1.798], [1.817, 1.144, 3.7], [-2.321, -2.751, -0.697], [-4.993, -2.701, 1.296], [-4.076, 0.067, -0.319], [-4.921, -0.354, 5.429], [-3.959, 2.433, 3.848], [-2.158, 1.252, 6.397], [0.353, -2.821, 5.877], [-2.458, -4.363, 4.951], [0.244, -4.484, 2.986]]}

Angles: C1–C2–C3 124°, C2–C3–S4 112°, C3–S4–C5 100°, S4–C5–C6 122°, C5–C6–C7 126°, C6–C7–C8 113°, C6–C7–C9 108°, C6–C7–C10 108°, C8–C7–C9 109°, C8–C7–C10 109°, C9–C7–C10 109°